## Bonds broken and formed (computed, gas phase, 298.15 K, bond dissociation enthalpies in kJ/mol, machine-learned potential, ±1.9 kJ/mol)

CCC(O)OC + hydrogen peroxide (OO) -> COC(O)O + ethanol (CCO); broken C-C in CCC(O)OC 372.0, O-O in hydrogen peroxide (OO) 209.5; formed C-O in COC(O)O 433.3, C-O in ethanol (CCO) 392.7; ΔH 581.5 - 826.0 = -244.5 kJ/mol